Computed reaction energies (gas phase, 298.15 K, from a machine-learned potential, ±0.03 eV):

reaction: heat of reaction (eV) | Gibbs energy of reaction (eV) | log10 K
- C#Cc1ccc(C#C)[nH]1 + methane (C) → acetylene (C#C) + C#Cc1ccc(C)[nH]1: 0.336 | 0.300 | -5.1
- C#Cc1ccc(C#C)[nH]1 + chlorine (ClCl) → C#Cc1cc(Cl)c(C#C)[nH]1 + hydrogen chloride (Cl): -1.148 | -1.150 | 19.4
- C#Cc1ccc(C#C)[nH]1 + nitric acid (O[N+](=O)[O-]) → C#Cc1cc([N+](=O)[O-])c(C#C)[nH]1 + water (O): -1.172 | -1.134 | 19.2
- C#Cc1ccc(C#C)[nH]1 + hydrogen ([H][H]) → C#Cc1ccc(C=C)[nH]1: -1.833 | -1.472 | 24.9
- C#Cc1ccc(C#N)[nH]1 + water (O) → C#Cc1ccc(C(N)=O)[nH]1: -0.960 | -0.485 | 8.2
- C#Cc1ccc(C#N)[nH]1 + nitric acid (O[N+](=O)[O-]) → C#Cc1[nH]c(C#N)cc1[N+](=O)[O-] + water (O): -1.089 | -1.033 | 17.5
- C#Cc1ccc(C#N)[nH]1 + chlorine (ClCl) → C#Cc1cc(Cl)c(C#N)[nH]1 + hydrogen chloride (Cl): -1.101 | -1.086 | 18.4
- C#Cc1ccc(C#N)[nH]1 + nitric acid (O[N+](=O)[O-]) → C#Cc1cc([N+](=O)[O-])c(C#N)[nH]1 + water (O): -1.056 | -1.001 | 16.9
- C#Cc1ccc(C#N)[nH]1 + methane (C) → acetylene (C#C) + Cc1ccc(C#N)[nH]1: 0.287 | 0.267 | -4.5
- C#Cc1ccc(C#N)[nH]1 + chlorine (ClCl) → C#Cc1[nH]c(C#N)cc1Cl + hydrogen chloride (Cl): -1.113 | -1.098 | 18.6
- C#Cc1ccc(C#N)[nH]1 + methane (C) → C#Cc1ccc(C)[nH]1 + hydrogen cyanide (C#N): 0.325 | 0.288 | -4.9
- C#Cc1ccc(C#N)[nH]1 + hydrogen ([H][H]) → C=Cc1ccc(C#N)[nH]1: -1.852 | -1.477 | 25.0
- C#Cc1ccc(C(N)=O)[nH]1 + methane (C) → acetylene (C#C) + Cc1ccc(C(N)=O)[nH]1: 0.310 | 0.299 | -5.1
- C#Cc1ccc(C(N)=O)[nH]1 + hydrogen ([H][H]) → C=Cc1ccc(C(N)=O)[nH]1: -1.843 | -1.466 | 24.8
- C#Cc1ccc(C(N)=O)[nH]1 + methane (C) → C#Cc1ccc(C)[nH]1 + formamide (NC=O): 0.495 | 0.386 | -6.5
- C#Cc1ccc(C(N)=O)[nH]1 + water (O) → C#Cc1ccc(C(=O)O)[nH]1 + ammonia (N): 0.055 | 0.082 | -1.4
- C#Cc1ccc(C(N)=O)[nH]1 + nitric acid (O[N+](=O)[O-]) → C#Cc1cc([N+](=O)[O-])c(C(N)=O)[nH]1 + water (O): -1.302 | -1.200 | 20.3
- C#Cc1ccc(C(N)=O)[nH]1 + chlorine (ClCl) → C#Cc1cc(Cl)c(C(N)=O)[nH]1 + hydrogen chloride (Cl): -1.215 | -1.179 | 19.9
- C#Cc1ccc(C(N)=O)[nH]1 + nitric acid (O[N+](=O)[O-]) → C#Cc1[nH]c(C(N)=O)cc1[N+](=O)[O-] + water (O): -1.186 | -1.143 | 19.3
- C#Cc1ccc(C2CC2)[nH]1 + chlorine (ClCl) → C#Cc1cc(Cl)c(C2CC2)[nH]1 + hydrogen chloride (Cl): -1.192 | -1.173 | 19.8
- C#Cc1ccc(C2CC2)[nH]1 + methane (C) → acetylene (C#C) + Cc1ccc(C2CC2)[nH]1: 0.385 | 0.366 | -6.2
- C#Cc1ccc(C2CC2)[nH]1 + hydrogen ([H][H]) → C#Cc1ccc(CCC)[nH]1: -1.564 | -1.225 | 20.7
- C#Cc1ccc(C2CC2)[nH]1 + nitric acid (O[N+](=O)[O-]) → C#Cc1cc([N+](=O)[O-])c(C2CC2)[nH]1 + water (O): -1.319 | -1.253 | 21.2
- C#Cc1ccc(C2CC2)[nH]1 + nitric acid (O[N+](=O)[O-]) → C#Cc1[nH]c(C2CC2)cc1[N+](=O)[O-] + water (O): -1.248 | -1.189 | 20.1
- C#Cc1ccc(C2CC2)[nH]1 + chlorine (ClCl) → C#Cc1ccc(C2CC2Cl)[nH]1 + hydrogen chloride (Cl): -1.225 | -1.204 | 20.4
- C#Cc1ccc(C2CC2)[nH]1 + chlorine (ClCl) → C#Cc1[nH]c(C2CC2)cc1Cl + hydrogen chloride (Cl): -1.180 | -1.163 | 19.7
- C#Cc1ccc(C2CC2)[nH]1 + hydrogen ([H][H]) → C#Cc1ccc(C(C)C)[nH]1: -1.601 | -1.260 | 21.3
- C#Cc1ccc(C=O)[nH]1 + nitric acid (O[N+](=O)[O-]) → C#Cc1cc([N+](=O)[O-])c(C=O)[nH]1 + water (O): -1.151 | -1.093 | 18.5
- C#Cc1ccc(C=O)[nH]1 + hydrogen cyanide (C#N) → C#Cc1ccc(C(O)C#N)[nH]1: -0.245 | 0.218 | -3.7
- C#Cc1ccc(C=O)[nH]1 + methane (C) → C#Cc1ccc(C)[nH]1 + formaldehyde (C=O): 0.661 | 0.579 | -9.8
- C#Cc1ccc(C=O)[nH]1 + water (O) → C#Cc1ccc(C(O)O)[nH]1: -0.050 | 0.430 | -7.3
- C#Cc1ccc(C=O)[nH]1 + hydrogen ([H][H]) → C#Cc1ccc(CO)[nH]1: -0.507 | -0.157 | 2.6
- C#Cc1ccc(C=O)[nH]1 + methylamine (CN) → C#Cc1ccc(C=NC)[nH]1 + water (O): -0.229 | -0.176 | 3.0
- C#Cc1ccc(C=O)[nH]1 + hydroxylamine (NO) → C#Cc1ccc(C=NO)[nH]1 + water (O): -0.544 | -0.474 | 8.0
- C#Cc1ccc(C=O)[nH]1 + chlorine (ClCl) → C#Cc1cc(Cl)c(C=O)[nH]1 + hydrogen chloride (Cl): -1.138 | -1.121 | 18.9
- C#Cc1ccc(Cl)[nH]1 + nitric acid (O[N+](=O)[O-]) → C#Cc1[nH]c(Cl)cc1[N+](=O)[O-] + water (O): -1.166 | -1.108 | 18.7
- C#Cc1ccc(Cl)[nH]1 + chlorine (ClCl) → C#Cc1[nH]c(Cl)cc1Cl + hydrogen chloride (Cl): -1.145 | -1.130 | 19.1
- C#Cc1ccc(Cl)[nH]1 + nitric acid (O[N+](=O)[O-]) → C#Cc1cc([N+](=O)[O-])c(Cl)[nH]1 + water (O): -1.141 | -1.082 | 18.3
- C#Cc1ccc(Cl)[nH]1 + hydrogen ([H][H]) → C=Cc1ccc(Cl)[nH]1: -1.836 | -1.456 | 24.6
- C#Cc1ccc(Cl)[nH]1 + chlorine (ClCl) → C#Cc1cc(Cl)c(Cl)[nH]1 + hydrogen chloride (Cl): -1.123 | -1.107 | 18.7
- C#Cc1ccc(Cl)[nH]1 + methane (C) → acetylene (C#C) + Cc1ccc(Cl)[nH]1: 0.342 | 0.326 | -5.5
- C#Cc1ccc(NC(C)=O)[nH]1 + nitric acid (O[N+](=O)[O-]) → C#Cc1cc([N+](=O)[O-])c(NC(C)=O)[nH]1 + water (O): -1.552 | -1.468 | 24.8
- C#Cc1ccc(NC(C)=O)[nH]1 + hydrogen ([H][H]) → C=Cc1ccc(NC(C)=O)[nH]1: -1.842 | -1.455 | 24.6
- C#Cc1ccc(NC(C)=O)[nH]1 + chlorine (ClCl) → C#Cc1ccc(NC(=O)CCl)[nH]1 + hydrogen chloride (Cl): -1.151 | -1.095 | 18.5
- C#Cc1ccc(NC(C)=O)[nH]1 + chlorine (ClCl) → C#Cc1[nH]c(NC(C)=O)cc1Cl + hydrogen chloride (Cl): -1.169 | -1.154 | 19.5
- C#Cc1ccc(NC(C)=O)[nH]1 + nitric acid (O[N+](=O)[O-]) → C#Cc1[nH]c(NC(C)=O)cc1[N+](=O)[O-] + water (O): -1.234 | -1.176 | 19.9
- C#Cc1ccc(NC(C)=O)[nH]1 + methane (C) → acetylene (C#C) + CC(=O)Nc1ccc(C)[nH]1: 0.364 | 0.349 | -5.9
- C#Cc1ccc(NC(C)=O)[nH]1 + methane (C) → C#Cc1ccc(NC=O)[nH]1 + ethane (CC): 0.400 | 0.394 | -6.7
- C#Cc1ccc(NC(C)=O)[nH]1 + water (O) → C#Cc1ccc(N)[nH]1 + acetic acid (CC(=O)O): 0.252 | 0.168 | -2.8
- C#Cc1ccc(O)[nH]1 + hydrogen ([H][H]) → C=Cc1ccc(O)[nH]1: -1.829 | -1.445 | 24.4
- C#Cc1ccc(O)[nH]1 + nitric acid (O[N+](=O)[O-]) → C#Cc1cc([N+](=O)[O-])c(O)[nH]1 + water (O): -1.606 | -1.508 | 25.5
- C#Cc1ccc(O)[nH]1 + nitric acid (O[N+](=O)[O-]) → C#Cc1[nH]c(O)cc1[N+](=O)[O-] + water (O): -1.230 | -1.170 | 19.8
- C#Cc1ccc(O)[nH]1 + chlorine (ClCl) → C#Cc1[nH]c(O)cc1Cl + hydrogen chloride (Cl): -1.170 | -1.155 | 19.5
- C#Cc1ccc(O)[nH]1 + methane (C) → acetylene (C#C) + Cc1ccc(O)[nH]1: 0.389 | 0.373 | -6.3
- C#Cc1ccc(O)[nH]1 + chlorine (ClCl) → C#Cc1cc(Cl)c(O)[nH]1 + hydrogen chloride (Cl): -1.199 | -1.177 | 19.9
- C#Cc1ccc([N+](=O)[O-])[nH]1 + methane (C) → acetylene (C#C) + Cc1ccc([N+](=O)[O-])[nH]1: 0.264 | 0.245 | -4.1
- C#Cc1ccc([N+](=O)[O-])[nH]1 + nitric acid (O[N+](=O)[O-]) → C#Cc1cc([N+](=O)[O-])c([N+](=O)[O-])[nH]1 + water (O): -0.784 | -0.732 | 12.4
- C#Cc1ccc([N+](=O)[O-])[nH]1 + chlorine (ClCl) → C#Cc1cc(Cl)c([N+](=O)[O-])[nH]1 + hydrogen chloride (Cl): -1.014 | -0.996 | 16.8
- C#Cc1ccc([N+](=O)[O-])[nH]1 + nitric acid (O[N+](=O)[O-]) → C#Cc1[nH]c([N+](=O)[O-])cc1[N+](=O)[O-] + water (O): -1.067 | -1.012 | 17.1
- C#Cc1ccc([N+](=O)[O-])[nH]1 + chlorine (ClCl) → C#Cc1[nH]c([N+](=O)[O-])cc1Cl + hydrogen chloride (Cl): -1.109 | -1.093 | 18.5
- C#Cc1ccc([N+](=O)[O-])[nH]1 + 3 hydrogen ([H][H]) → C#Cc1ccc(N)[nH]1 + 2 water (O): -4.663 | -4.550 | 76.9
- C#Cc1ccc([N+](=O)[O-])[nH]1 + hydrogen ([H][H]) → C=Cc1ccc([N+](=O)[O-])[nH]1: -1.869 | -1.491 | 25.2
- C=Cc1ccc(C(=O)OC)[nH]1 + hydrogen chloride (Cl) → COC(=O)c1ccc(CCCl)[nH]1: -0.515 | -0.046 | 0.8
- C=Cc1ccc(C(=O)OC)[nH]1 + hydrogen chloride (Cl) → COC(=O)c1ccc(C(C)Cl)[nH]1: -0.565 | -0.092 | 1.6
- C=Cc1ccc(C(=O)OC)[nH]1 + methane (C) → ethylene (C=C) + COC(=O)c1ccc(C)[nH]1: 0.331 | 0.276 | -4.7
- C=Cc1ccc(C(=O)OC)[nH]1 + 1,3-butadiene (C=CC=C) → COC(=O)c1ccc(C2CC=CCC2)[nH]1: -1.613 | -0.949 | 16.0
- C=Cc1ccc(C(=O)OC)[nH]1 + methane (C) → C=Cc1ccc(C)[nH]1 + methyl formate (COC=O): 0.537 | 0.428 | -7.2
- C=Cc1ccc(C(=O)OC)[nH]1 + water (O) → C=Cc1ccc(C(=O)O)[nH]1 + methanol (CO): 0.209 | 0.159 | -2.7
- C=Cc1ccc(C(=O)OC)[nH]1 + hydrogen bromide (Br) → COC(=O)c1ccc(C(C)Br)[nH]1: -0.667 | -0.190 | 3.2
- C=Cc1ccc(C(=O)OC)[nH]1 + chlorine (ClCl) → C=Cc1[nH]c(C(=O)OC)cc1Cl + hydrogen chloride (Cl): -1.189 | -1.171 | 19.8
- C=Cc1ccc(C(C)=O)[nH]1 + hydrogen ([H][H]) → C=Cc1ccc(C(C)O)[nH]1: -0.341 | 0.060 | -1.0
- C=Cc1ccc(C(C)=O)[nH]1 + hydrogen chloride (Cl) → CC(=O)c1ccc(CCCl)[nH]1: -0.509 | -0.041 | 0.7
- C=Cc1ccc(C(C)=O)[nH]1 + methane (C) → C=Cc1ccc(C=O)[nH]1 + ethane (CC): 0.424 | 0.413 | -7.0
- C=Cc1ccc(C(C)=O)[nH]1 + methylamine (CN) → C=Cc1ccc(C(C)=NC)[nH]1 + water (O): -0.021 | 0.035 | -0.6
- C=Cc1ccc(C(C)=O)[nH]1 + chlorine (ClCl) → C=Cc1cc(Cl)c(C(C)=O)[nH]1 + hydrogen chloride (Cl): -1.158 | -1.112 | 18.8
- C=Cc1ccc(C(C)=O)[nH]1 + methanol (CO) → C=Cc1ccc(C(C)(O)OC)[nH]1: -0.137 | 0.454 | -7.7
- C=Cc1ccc(C(C)=O)[nH]1 + water (O) → C=Cc1ccc(C(C)(O)O)[nH]1: 0.043 | 0.571 | -9.7
- C=Cc1ccc(C(C)=O)[nH]1 + nitric acid (O[N+](=O)[O-]) → C=Cc1[nH]c(C(C)=O)cc1[N+](=O)[O-] + water (O): -1.262 | -1.203 | 20.3
- C=Cc1ccc(C2CC2)[nH]1 + bromine (BrBr) → BrCC(Br)c1ccc(C2CC2)[nH]1: -1.104 | -0.607 | 10.3
- C=Cc1ccc(C2CC2)[nH]1 + chlorine (ClCl) → C=Cc1ccc(C2(Cl)CC2)[nH]1 + hydrogen chloride (Cl): -1.270 | -1.235 | 20.9
- C=Cc1ccc(C2CC2)[nH]1 + nitric acid (O[N+](=O)[O-]) → C=Cc1cc([N+](=O)[O-])c(C2CC2)[nH]1 + water (O): -1.357 | -1.291 | 21.8
- C=Cc1ccc(C2CC2)[nH]1 + hydrogen bromide (Br) → CC(Br)c1ccc(C2CC2)[nH]1: -0.695 | -0.223 | 3.8
- C=Cc1ccc(C2CC2)[nH]1 + chlorine (ClCl) → C=Cc1cc(Cl)c(C2CC2)[nH]1 + hydrogen chloride (Cl): -1.208 | -1.191 | 20.1
- C=Cc1ccc(C2CC2)[nH]1 + hydrogen ([H][H]) → C=Cc1ccc(CCC)[nH]1: -1.561 | -1.222 | 20.7
- C=Cc1ccc(C2CC2)[nH]1 + hydrogen chloride (Cl) → ClCCc1ccc(C2CC2)[nH]1: -0.513 | -0.046 | 0.8
- C=Cc1ccc(C2CC2)[nH]1 + water (O) → OCCc1ccc(C2CC2)[nH]1: -0.284 | 0.203 | -3.4